Bond dissociation enthalpies of C=C(O)CCCO (calculated, isolated molecules, 298.15 K, from a machine-learned potential, ±0.4 kcal/mol)

bond  radicals formed                         bond dissociation enthalpy (kcal/mol)
C-H   [CH]=C(O)CCCO + hydrogen atom, [H]      113.9
C-O   C=[C]CCCO + hydroxyl radical, [OH]      110.5
O-H   C=C(O)CCC[O] + hydrogen atom, [H]       105.4
C-C   C=[C]O + [CH2]CCO                       103.1
C-H   C=C(O)C[CH]CO + hydrogen atom, [H]      98.6
C-H   C=C(O)CC[CH]O + hydrogen atom, [H]      95.9
C-O   [CH2]CCC(=C)O + hydroxyl radical, [OH]  95.2
C-C   [CH2]CC(=C)O + [CH2]O                   88.1
C-H   C=C(O)[CH]CCO + hydrogen atom, [H]      85.9
O-H   C=C([O])CCCO + hydrogen atom, [H]       84.5
C-C   [CH2]C(=C)O + [CH2]CO                   78.8